Calculated positions (Å), a relaxed molecule. Atoms in the order of the SMILES, hydrogens last

26
C9H13NO3
C -3.15 -1.09 0.44
O -1.83 -0.56 0.55
C -0.90 -1.26 -0.22
C -0.94 -0.91 -1.71
O -1.90 -0.70 -2.40
N 0.38 -0.92 -2.14
C 1.31 -1.00 -1.11
O 2.50 -1.05 -1.28
C 0.55 -0.95 0.20
C 0.69 0.43 0.85
C 2.09 0.95 1.24
C 1.59 2.37 0.90
C 0.48 1.72 0.03
H -3.53 -1.00 -0.57
H -3.16 -2.14 0.75
H -3.76 -0.51 1.13
H -1.08 -2.34 -0.15
H 0.64 -0.82 -3.11
H 0.95 -1.70 0.87
H 0.03 0.45 1.72
H 2.85 0.62 0.53
H 2.43 0.75 2.25
H 1.16 2.86 1.77
H 2.28 3.05 0.41
H -0.51 2.16 0.03
H 0.83 1.61 -1.00

SMILES: CO[C@H]1C(=O)NC(=O)[C@H]1C1CCC1